**Enthalpies of isomers, calculated (isolated molecules, 298.15 K)**

C9H13Br (±1.9 kJ/mol)

isomer: relative enthalpy (kJ/mol)
C=CC[C@H](Br)CCC#CC: 0.0
C#CC[C@H](Br)CCC(=C)C: 2.2
C=CCCC[C@H](Br)C#CC: 14.1
CC#CCC[C@H](Br)C1CC1: 21.3
CC#C[C@H](Br)CC1CCC1: 29.3
C#C[C@H](CCBr)CC1CC1: 45.8
C#C[C@H](Br)CCC1CCC1: 50.1

C3H6FNOSi (±1.4 kJ/mol)

N#CCCO[SiH2]F: 0.0
N#CCO[SiH2]CF: 247.8
O=C(C[SiH3])/N=C/F: 294.5

C15H15N (±3 kJ/mol)

C=C[C@H](c1ccccc1)c1ccc(N)cc1: 0.0
C=C(C)[C@H](c1ccccc1)c1ccncc1: 13.0
C=CC[C@H](c1ccccc1)c1ccncc1: 28.0